Electron affinities of radicals, computed (gas phase, 298.15 K, ±2 kJ/mol):

radical	anion	electron affinity (kJ/mol)
C#C[CH]C(=O)NCOC	C#C[CH-]C(=O)NCOC	204
C#CCC(=O)[N]COC	C#CCC(=O)[N-]COC	294
[C]#CCC(=O)NCOC	[C-]#CCC(=O)NCOC	343